## Conformers (calculated, isolated molecules, atoms numbered as in the SMILES, hydrogens last, from a machine-learned potential, ±0.1 kcal/mol)

### C/N=C(/CN)Cc1ccc(Cl)cc1

conformer: shape | energy above the lowest (kcal/mol)
- 1: N2-C3-C4-N5 8°; C3-C4-N5-H19 65°; N2-C3-C6-C7 -96°; C3-C6-C7-C8 -147° | 0.00
- 2: N2-C3-C4-N5 0°; C3-C4-N5-H19 -55°; N2-C3-C6-C7 65°; C3-C6-C7-C8 -136° | 0.29
- 3: N2-C3-C4-N5 6°; C3-C4-N5-H19 -45°; N2-C3-C6-C7 -86°; C3-C6-C7-C8 13° | 0.39
- 4: N2-C3-C4-N5 17°; C3-C4-N5-H19 -32°; N2-C3-C6-C7 -95°; C3-C6-C7-C8 -159° | 0.48
- 5: N2-C3-C4-N5 -116°; C3-C4-N5-H19 74°; N2-C3-C6-C7 -101°; C3-C6-C7-C8 45° | 0.50

### C/N=C(\CN)Cc1ccc(Cl)cc1

- 1: N2-C3-C4-N5 74°; C3-C4-N5-H19 60°; N2-C3-C6-C7 -114°; C3-C6-C7-C8 -106° | 0.00
- 2: N2-C3-C4-N5 -74°; C3-C4-N5-H19 -178°; N2-C3-C6-C7 117°; C3-C6-C7-C8 112° | 0.29
- 3: N2-C3-C4-N5 -75°; C3-C4-N5-H19 -64°; N2-C3-C6-C7 119°; C3-C6-C7-C8 -66° | 0.32
- 4: N2-C3-C4-N5 -139°; C3-C4-N5-H19 -171°; N2-C3-C6-C7 -113°; C3-C6-C7-C8 -109° | 0.36
- 5: N2-C3-C4-N5 -112°; C3-C4-N5-H19 -174°; N2-C3-C6-C7 -105°; C3-C6-C7-C8 67° | 0.39